# Binding of pairs of molecules, calculated (isolated molecules, best geometry found, against the relaxed molecules far apart, ±0.1 kcal/mol)

pair: energy gained on contact (kcal/mol) | closest contact
- benzonitrile (N#Cc1ccccc1) with uracil (O=c1cc[nH]c(=O)[nH]1): 8.4 | H···O 3.15 Å
- fluorine (FF) with isobutane (CC(C)C): 0.9 | F···H 2.76 Å
- guanidinium (NC(N)=[NH2+]) with hydrazine (NN): 25.0 | H···N 1.90 Å